Vibrations (computed, isolated molecules, harmonic)

**CCOc1ccc(O[C@@H](C)CNc2cnns2)cn1, C12H16N4O2S**

Vibrational wavenumbers, cm⁻¹: 15, 26, 33, 43, 59, 77, 97, 107, 134, 169, 185, 224, 239, 257, 277, 316, 331, 359, 392, 423, 438, 455, 475, 489, 524, 550, 577, 613, 639, 644, 649, 668, 738, 760, 788, 804, 819, 846, 856, 878, 888, 933, 937, 946, 949, 987, 1032, 1081, 1085, 1128, 1134, 1141, 1145, 1146, 1171, 1188, 1239, 1266, 1279, 1302, 1303, 1305, 1325, 1336, 1343, 1367, 1390, 1392, 1413, 1415, 1417, 1437, 1476, 1490, 1495, 1499, 1506, 1507, 1518, 1534, 1560, 1615, 1659, 3033, 3040, 3052, 3057, 3058, 3100, 3111, 3122, 3127, 3132, 3140, 3177, 3183, 3218, 3236, 3578
Zero-point energy: 175.3 kcal/mol
Entropy at 298.15 K (vibrations below 60 cm^-1 counted as 60): 587.7 J/(mol K)
Rotational constants (GHz): 0.653, 0.153, 0.133

**C=CC[C@@H]1C[C@@H]1/C=C/[C@H]1CO1, C10H14O**

Vibrational wavenumbers, cm⁻¹: 42, 45, 88, 117, 129, 145, 194, 273, 314, 317, 389, 443, 504, 550, 600, 629, 776, 806, 829, 845, 874, 899, 925, 934, 956, 964, 988, 996, 1015, 1026, 1061, 1071, 1091, 1102, 1138, 1158, 1163, 1176, 1193, 1236, 1259, 1276, 1280, 1326, 1328, 1348, 1412, 1428, 1440, 1453, 1482, 1502, 1522, 1692, 1719, 3024, 3053, 3106, 3129, 3138, 3144, 3150, 3155, 3156, 3159, 3170, 3207, 3231, 3241
Zero-point energy: 135.1 kcal/mol
Entropy at 298.15 K (vibrations below 60 cm^-1 counted as 60): 443.9 J/(mol K)
Rotational constants (GHz): 1.583, 0.692, 0.562

**C=Cc1nc(C(C)=O)cs1, C7H7NOS**

Vibrational wavenumbers, cm⁻¹: 53, 67, 128, 136, 153, 224, 255, 342, 399, 466, 521, 549, 575, 620, 675, 698, 722, 802, 867, 927, 937, 988, 1007, 1011, 1046, 1093, 1238, 1264, 1306, 1349, 1397, 1432, 1466, 1476, 1511, 1531, 1679, 1751, 3054, 3126, 3151, 3171, 3191, 3250, 3266
Zero-point energy: 78.4 kcal/mol
Entropy at 298.15 K (vibrations below 60 cm^-1 counted as 60): 414.3 J/(mol K)
Rotational constants (GHz): 2.707, 0.716, 0.568

**NC(=O)c1nc(Cc2ccccc2)c(C(F)(F)F)s1, C12H9F3N2OS**

Vibrational wavenumbers, cm⁻¹: 10, 31, 34, 44, 63, 90, 113, 143, 169, 203, 236, 259, 274, 276, 353, 381, 410, 411, 414, 465, 506, 512, 562, 571, 589, 623, 628, 634, 644, 707, 722, 749, 757, 768, 788, 845, 859, 927, 942, 988, 1006, 1008, 1020, 1051, 1054, 1097, 1101, 1152, 1171, 1176, 1184, 1201, 1212, 1229, 1311, 1336, 1349, 1366, 1388, 1396, 1484, 1490, 1501, 1534, 1580, 1613, 1635, 1654, 1766, 3063, 3122, 3174, 3179, 3189, 3197, 3208, 3598, 3744
Zero-point energy: 123.3 kcal/mol
Entropy at 298.15 K (vibrations below 60 cm^-1 counted as 60): 557.5 J/(mol K)
Rotational constants (GHz): 0.387, 0.286, 0.184

**CC(C)[C@@H]1C[C@@](N)(F)c2sncc21, C9H13FN2S**

Vibrational wavenumbers, cm⁻¹: 55, 64, 100, 121, 170, 215, 223, 252, 260, 293, 317, 360, 373, 406, 439, 497, 556, 561, 574, 615, 643, 716, 740, 779, 827, 846, 854, 901, 932, 940, 973, 987, 996, 1016, 1063, 1122, 1154, 1168, 1212, 1229, 1243, 1257, 1297, 1325, 1345, 1365, 1372, 1384, 1401, 1410, 1427, 1472, 1479, 1493, 1505, 1513, 1517, 1570, 1671, 3012, 3027, 3030, 3037, 3075, 3102, 3109, 3113, 3116, 3133, 3200, 3516, 3605
Zero-point energy: 133.9 kcal/mol
Entropy at 298.15 K (vibrations below 60 cm^-1 counted as 60): 463.7 J/(mol K)
Rotational constants (GHz): 0.976, 0.612, 0.442

**N#CNNC(F)(F)Nc1ccc(OCC/C=N/O)nn1, C9H11F2N7O2**

Vibrational wavenumbers, cm⁻¹: 18, 22, 38, 46, 48, 81, 87, 116, 120, 151, 174, 200, 230, 239, 272, 298, 342, 352, 369, 405, 428, 437, 469, 484, 500, 505, 547, 554, 566, 601, 642, 652, 675, 723, 742, 766, 775, 810, 852, 877, 884, 931, 937, 948, 985, 1002, 1053, 1065, 1068, 1096, 1126, 1142, 1148, 1168, 1216, 1228, 1247, 1274, 1285, 1293, 1304, 1343, 1366, 1380, 1421, 1446, 1458, 1473, 1476, 1508, 1523, 1561, 1608, 1653, 1706, 2281, 3052, 3065, 3114, 3121, 3137, 3217, 3232, 3488, 3556, 3562, 3845
Zero-point energy: 141.8 kcal/mol
Entropy at 298.15 K (vibrations below 60 cm^-1 counted as 60): 596.6 J/(mol K)
Rotational constants (GHz): 0.909, 0.117, 0.109